## Isomers (calculated, isolated molecules, 298.15 K)

### C8H8OS (±0.02 eV)

isomer,relative enthalpy (eV)
CC#Cc1ccc(SC)o1,2.063
S[C@@H]1C=C(c2ccco2)C1,1.781
OC1=C[C@@H](c2cccs2)C1,1.383
S[C@@H]1O[C@@H]1c1ccccc1,0.987
c1ccc2c(c1)CSCO2,0.120
CSc1ccc(C=O)cc1,0.000

### C17H20O (±0.012 eV)

isomer,relative enthalpy (eV)
COc1ccc([C@H]2C=C[C@H](C3CCC3)C=C2)cc1,0.006
COc1ccc([C@H]2C=C[C@@H](C3CCC3)C=C2)cc1,0.000

### C12H10F3N3O (±0.04 eV)

isomer,relative enthalpy (eV)
FC(F)(F)c1c[nH]c(OC/C=N/c2ccccc2)n1,0.787
C[C@@H](c1cccnc1)c1nccc(OC(F)(F)F)n1,0.000

### C16H22N4O3 (±0.04 eV)

isomer,relative enthalpy (eV)
NN[C@@H]1CN[C@@H](Oc2ccccc2/N=C/[C@@H]2CCC[C@@H]3O[C@H]23)O1,4.067
CN[C@@H]1C[C@H](C#CCOC(=O)c2ccc(N)cn2)N[C@@H](OC)C1,3.572
NN[C@@H]1CCC[C@H]2C[C@@H](NC(=O)Nc3cccc(C(=O)O)c3)[C@@H]21,1.460
NN[C@@]1(NC(=O)c2cccc(C(=O)O)c2)NC[C@H]2CCCC[C@@H]21,0.634
CO[C@@]1(N)Cc2c(ccc3c2CC[C@H]3NC(=O)CNC(C)=O)N1,0.000

### C14H18O (±0.03 eV)

isomer,relative enthalpy (eV)
COc1ccc(C2=C[C@@H](C(C)C)C2)cc1,1.917
O/C(=C/C1CCC1)CCc1ccccc1,1.538
C=Cc1cccc(C(=O)CC(C)(C)C)c1,0.645
CC(=O)c1cccc(/C=C/CC(C)C)c1,0.565
CC(C)c1ccc2cc(C(C)C)oc2c1,0.204
C[C@@H]1C[C@H](Cc2ccccc2)CCC1=O,0.000

### C6H10OS (±0.016 eV)

isomer,relative enthalpy (eV)
CS[C@@H]1C=C1CCO,2.242
CS[C@@H]1[C@H]2[C@H](CO)[C@@H]12,2.221
C=C(C1CC1)[S@@](C)=O,1.872
CO/C(=C/S)C1CC1,1.499
C[S@@](=O)C1=CCCC1,0.917
C[S@@](=O)[C@H]1C=CCC1,0.853
CS[C@@H]1CC[C@H]1C=O,0.774
CO[C@@H]1CCC=C1S,0.600
COC1=CCC[C@@H]1S,0.528
CC(=O)[C@@H]1CC[C@H]1S,0.368
OCC1=CCC[C@@H]1S,0.281
O[C@@H]1CCC=C[C@H]1S,0.000

### C9H11NOSi (±0.02 eV)

isomer,relative enthalpy (eV)
[SiH3]/C=C/C=N/Oc1ccccc1,1.857
[SiH3]/N=C/C=C/Oc1ccccc1,0.360
O=C(/C=C/c1ccncc1)C[SiH3],0.104
N#C[C@@](O)([SiH3])Cc1ccccc1,0.000

### C16H15F3N2O (±0.04 eV)

isomer,relative enthalpy (eV)
O=C(C[C@@]1(C(F)(F)F)CCCN1)c1cnc2ccccc2c1,0.333
O=C(c1cccc2ncncc12)[C@@H]1CCC[C@H](C(F)(F)F)C1,0.000